**Electron affinities of radicals (computed, isolated molecules, 298.15 K, ±2 kJ/mol)**

radical	anion	electron affinity (kJ/mol)
NC(=O)C1CN(C[O])CCO1	NC(=O)C1CN(C[O-])CCO1	228.4
[NH]C(=O)C1CN(CO)CCO1	[NH-]C(=O)C1CN(CO)CCO1	308.4